Reaction energies, calculated (isolated molecules, 298.15 K, machine-learned potential, ±0.9 kcal/mol)

| reaction | heat of reaction (kcal/mol) | ΔG (kcal/mol) |
| --- | --- | --- |
| CC(=O)OCNc1cccc(S(C)(=O)=O)c1 + chlorine, ClCl = CC(=O)OCNc1cccc(S(=O)(=O)CCl)c1 + hydrogen chloride, Cl | -23.7 | -22.7 |
| CC(=O)OCNc1cccc(S(C)(=O)=O)c1 + chlorine, ClCl = CC(=O)OCNc1cccc(S(C)(=O)=O)c1Cl + hydrogen chloride, Cl | -25.5 | -24.6 |
| CC(=O)OCNc1cccc(S(C)(=O)=O)c1 + chlorine, ClCl = CC(=O)OCNc1cc(Cl)cc(S(C)(=O)=O)c1 + hydrogen chloride, Cl | -28.4 | -27.8 |
| CC(=O)OCNc1cccc(S(C)(=O)=O)c1 + methane, C = ethane, CC + CS(=O)(=O)c1cccc(NCOC=O)c1 | 10.8 | 10.3 |
| NC(C(=O)OCCc1ccccc1)[N+](=O)[O-] + nitric acid, O[N+](=O)[O-] = NC(C(=O)OCCc1ccccc1[N+](=O)[O-])[N+](=O)[O-] + water, O | -29.2 | -26.6 |
| NC(C(=O)OCCc1ccccc1)[N+](=O)[O-] + nitric acid, O[N+](=O)[O-] = NC(C(=O)OCCc1ccc([N+](=O)[O-])cc1)[N+](=O)[O-] + water, O | -30.4 | -28.6 |
| NC(C(=O)OCCc1ccccc1)[N+](=O)[O-] + methane, C = ethylbenzene, CCc1ccccc1 + COC(=O)C(N)[N+](=O)[O-] | 6.3 | 2.7 |
| NC(C(=O)OCCc1ccccc1)[N+](=O)[O-] + chlorine, ClCl = NC(C(=O)OCCc1ccccc1Cl)[N+](=O)[O-] + hydrogen chloride, Cl | -29.1 | -28.1 |
| CCCC(=O)Nc1cccc(CO)c1 = CCCC(=O)Nc1cccc(C=O)c1 + hydrogen, [H][H] | 13.6 | 5.3 |
| CCCC(=O)Nc1cccc(CO)c1 + chlorine, ClCl = CCCC(=O)Nc1cccc(C(O)Cl)c1 + hydrogen chloride, Cl | -33.0 | -31.9 |
| CCCC(=O)Nc1cccc(CO)c1 + chlorine, ClCl = CC(Cl)CC(=O)Nc1cccc(CO)c1 + hydrogen chloride, Cl | -31.2 | -30.4 |
| CCCC(=O)Nc1cccc(CO)c1 + chlorine, ClCl = CCCC(=O)Nc1cc(Cl)cc(CO)c1 + hydrogen chloride, Cl | -29.3 | -28.7 |